Calculated bonds broken and formed (gas phase, 298.15 K, bond dissociation enthalpies in kJ/mol, ±2 kJ/mol)

COC(C)(C)CC#N + O (water) → COC(C)(C)CO + C#N (hydrogen cyanide); broken C-C in COC(C)(C)CC#N 511.3, O-H in O (water) 496.4; formed C-O in COC(C)(C)CO 403.1, C-H in C#N (hydrogen cyanide) 528.3; ΔH 1007.7 - 931.4 = 76.3 kJ/mol